# Computed reaction enthalpies from bond strengths (isolated molecules, 298.15 K, bond dissociation enthalpies in kcal/mol, ±0.6 kcal/mol)

CCc1ccc(S(C)(=O)=O)cc1 + hydrogen peroxide (OO) -> CS(=O)(=O)O + CCc1ccc(O)cc1: ΔH -67.7 kcal/mol
  broken: S-C in CCc1ccc(S(C)(=O)=O)cc1 83.8, O-O in hydrogen peroxide (OO) 50.1
  formed: S-O in CS(=O)(=O)O 90.4, C-O in CCc1ccc(O)cc1 111.2